Computed reaction thermochemistry (isolated molecules, 298.15 K, machine-learned potential, ±0.6 kcal/mol)

reaction: reaction enthalpy (kcal/mol) | Gibbs energy of reaction (kcal/mol)
C[Si](C)(C)C1CN1 + ClCl → C[Si](C)(C)C1(Cl)CN1 + Cl: -32.7 | -31.9
C[Si](C)(C)C1CN1 + ClCl → C[Si](C)(CCl)C1CN1 + Cl: -25.7 | -25.2
OCSCB(O)O → O=CSCB(O)O + [H][H]: 12.3 | 3.2
OCSCB(O)O + ClCl → OB(O)CSC(O)Cl + Cl: -28.7 | -28.8
OCSCB(O)O + ClCl → OCSC(Cl)B(O)O + Cl: -24.3 | -24.4
OCSCB(O)O + OO → O=S(CO)CB(O)O + O: -55.5 | -53.9
COC(=O)c1cccc(C(=O)CN)c1 + ClCl → COC(=O)c1cccc(C(=O)C(N)Cl)c1 + Cl: -32.2 | -30.7
COC(=O)c1cccc(C(=O)CN)c1 + O → CO + NCC(=O)c1cccc(C(=O)O)c1: 5.1 | 3.8
COC(=O)c1cccc(C(=O)CN)c1 + CO → COC(=O)c1cccc(C(O)(CN)OC)c1: -11.6 | 2.6
COC(=O)c1cccc(C(=O)CN)c1 + [H][H] → COC(=O)c1cccc(C(O)CN)c1: -15.1 | -5.6
CC(=O)NC=CN + Cl → CC(=O)NCC(N)Cl: -14.0 | -4.1
CC(=O)NC=CN + O → CC(=O)O + NC=CN: 5.3 | 3.6
CC(=O)NC=CN + C=CC=C → CC(=O)NC1CC=CCC1N: -36.8 | -22.5
CC(=O)NC=CN + ClCl → NC=CNC(=O)CCl + Cl: -25.9 | -25.9
O=C1CC1c1cccs1 + ClCl → O=C1CC1c1ccc(Cl)s1 + Cl: -25.3 | -24.9
O=C1CC1c1cccs1 + ClCl → O=C1CC1c1sccc1Cl + Cl: -26.8 | -26.2
O=C1CC1c1cccs1 + O[N+](=O)[O-] → O=C1CC1c1cc([N+](=O)[O-])cs1 + O: -28.2 | -26.9
O=C1CC1c1cccs1 + ClCl → O=C1CC1(Cl)c1cccs1 + Cl: -26.0 | -25.4
C=CC(SC=CC(F)(F)F)c1ccco1 + O → C=CC(SC(O)CC(F)(F)F)c1ccco1: -11.0 | 0.9
C=CC(SC=CC(F)(F)F)c1ccco1 + ClCl → C=CC(SC=CC(F)(F)F)c1cc(Cl)co1 + Cl: -25.7 | -24.9
C=CC(SC=CC(F)(F)F)c1ccco1 + Br → CC(Br)C(SC=CC(F)(F)F)c1ccco1: -18.3 | -7.5
C=CC(SC=CC(F)(F)F)c1ccco1 + O[N+](=O)[O-] → C=CC(SC=CC(F)(F)F)c1ccc([N+](=O)[O-])o1 + O: -24.5 | -23.0
CC#CC(F)COC + ClCl → CC#CC(F)COCCl + Cl: -31.6 | -30.7
CC#CC(F)COC + ClCl → CC#CC(F)C(Cl)OC + Cl: -32.2 | -31.3
CC#CC(F)COC + [H][H] → CC=CC(F)COC: -41.1 | -31.3
CC#CC(F)COC + C → CC#CC(C)F + COC: 3.6 | 2.3
O=[N+]([O-])N1CCOCC1 + ClCl → O=[N+]([O-])N1CCOC(Cl)C1 + Cl: -31.1 | -30.5
O=[N+]([O-])N1CCOCC1 + ClCl → O=[N+]([O-])N1CCOCC1Cl + Cl: -30.0 | -29.2